# Conformers (calculated, isolated molecules, atoms numbered as in the SMILES, hydrogens last, machine-learned potential, ±0.4 kJ/mol)

## FC(F)(F)c1ccc(/C=N/CC2CC2)cc1

conformer,shape,ΔE (kJ/mol)
1,F1-C2-C5-C6 -40°; C7-C8-C9-N10 0°; C9-N10-C11-C12 116°; N10-C11-C12-C13 -83°,0.0
2,F1-C2-C5-C6 88°; C7-C8-C9-N10 179°; C9-N10-C11-C12 -119°; N10-C11-C12-C13 155°,0.1
3,F1-C2-C5-C6 89°; C7-C8-C9-N10 3°; C9-N10-C11-C12 120°; N10-C11-C12-C13 81°,1.4
4,F1-C2-C5-C6 139°; C7-C8-C9-N10 2°; C9-N10-C11-C12 121°; N10-C11-C12-C13 81°,1.6
5,F1-C2-C5-C6 87°; C7-C8-C9-N10 179°; C9-N10-C11-C12 125°; N10-C11-C12-C13 -36°,2.0

## FC(F)/C=N/CC(F)(F)F

conformer,shape,ΔE (kJ/mol)
1,F1-C2-C4-N5 -124°; C4-N5-C6-C7 -127°; N5-C6-C7-F8 -61°,0.0
2,F1-C2-C4-N5 -29°; C4-N5-C6-C7 122°; N5-C6-C7-F8 -61°,10.3

## FC(F)/C=N\C[SiH3]

conformer,shape,ΔE (kJ/mol)
1,F1-C2-C4-N5 -168°; C4-N5-C6-Si7 99°,0.0
2,F1-C2-C4-N5 54°; C4-N5-C6-Si7 -106°,4.9
3,F1-C2-C4-N5 121°; C4-N5-C6-Si7 179°,13.7